# Electron affinities of radicals (calculated, isolated molecules, 298.15 K, ±0.03 eV)

{"radical": "CSC[N]C(=O)c1cccc(C=O)c1", "anion": "CSC[N-]C(=O)c1cccc(C=O)c1", "electron_affinity_ev": 3.394}